## Geometry of CC[C@@H]1C(=O)NC(=O)[C@@H]1C#N, C7H8N2O2 (calculated, gas phase, Å, at the energy minimum)

Rotational constants (GHz): 1.539, 1.106, 0.795

19
CC[C@@H]1C(=O)NC(=O)[C@@H]1C#N C7H8N2O2
H 2.0310 -0.5811 1.1962
C 0.9875 -0.3528 0.9687
C -0.2027 1.4317 -0.5015
H -0.0838 -2.7311 -1.0482
C 0.4396 0.3706 2.1082
O -0.0434 -2.4987 1.5757
H -2.3359 1.7007 -0.3845
N 0.0173 0.9802 2.9944
H -0.1057 1.8936 -1.4836
C 0.8973 0.3690 -0.3935
H 1.8527 0.8151 -0.6615
H -1.7535 0.4035 0.6391
O 0.6135 -0.7072 -2.5668
C -1.6154 0.8878 -0.3276
H -1.8640 0.1725 -1.1117
C 0.3143 -1.7132 0.7443
H -0.0038 2.2030 0.2428
N 0.2525 -1.8811 -0.6243
C 0.6022 -0.7623 -1.3662